**Geometry, calculated (isolated molecules, Å, at the energy minimum)**

CC(=O)[C@]12CCC[C@H](NO)[C@@]13CCCCC[C@@H]3C2, C15H25NO2:

Rotational constants (GHz): 0.592, 0.406, 0.376

43
CC(=O)[C@]12CCC[C@H](NO)[C@@]13CCCCC[C@@H]3C2 C15H25NO2
H -1.5322 -0.3091 2.4760
H 1.2816 1.7050 -2.0349
H 1.6781 3.3433 0.5180
H -1.8526 1.4865 0.7193
H 2.7667 2.5769 -1.7036
C -1.3669 -1.1417 1.7925
H -2.7036 -1.0178 -1.4785
C -0.3503 2.7851 -0.0897
H 1.4158 1.5130 1.1701
H 0.2596 -3.5690 2.0775
H 1.2490 -0.0741 2.7109
C 1.3401 -0.5127 1.7180
C 0.0360 -3.5642 1.0106
N 0.0120 -0.3415 -2.2716
H 0.5841 -4.3557 0.5093
C -2.4386 -1.1213 0.6574
H -0.7715 3.6674 0.3982
C 0.4218 -2.2423 0.3909
H -1.4400 -2.0508 2.3869
H 1.1143 4.0203 -0.9793
H 2.1107 -1.2811 1.7415
H -0.4918 1.7138 1.8045
H 2.5849 -0.0105 -1.1288
C 1.4278 0.5810 0.6164
H -3.0814 -0.2504 0.7842
C -0.0631 0.2952 0.2074
C -0.7628 1.5565 0.7576
O 1.1750 -2.2232 -0.5637
H 0.4790 -1.2254 -2.1051
H -1.0355 -3.7339 0.9022
C 1.1359 3.0947 -0.3989
C 2.4512 0.8345 -0.4558
H -0.8577 2.7174 -1.0548
C 1.9263 2.0641 -1.2325
H 3.4172 1.0603 0.0040
H -1.4408 -2.0999 -1.0066
H -3.0938 -1.9882 0.7530
O -0.9012 -0.6246 -3.3583
C -1.8732 -1.1223 -0.7820
C -0.0290 -0.9715 1.1062
H -1.3666 0.8643 -1.4152
C -0.8169 -0.0262 -1.1133
H -0.5978 -0.0223 -4.0398

CC(=O)[C@]12CCC[C@H]1N2, C7H11NO:

Rotational constants (GHz): 3.133, 1.341, 1.102

20
CC(=O)[C@]12CCC[C@H]1N2 C7H11NO
H 2.0251 0.5037 -0.2781
C -0.2029 -2.0317 -0.4567
H 1.5477 -1.7391 -1.7503
H -1.0182 2.1995 -1.1965
H 0.3917 2.8668 -0.3939
H -0.3458 -0.3330 2.3972
C -0.6434 2.5620 -0.2392
C 1.0773 0.0486 -0.5651
H 0.7368 0.5259 -1.4860
H -0.8343 -2.0076 -1.3470
C 1.1978 -1.4733 -0.7550
H -1.8211 -1.0481 0.7958
H 1.9045 -1.8688 -0.0307
H -0.1691 -3.0580 -0.0932
C -0.7077 1.4670 0.7898
C -0.7644 -1.0780 0.5672
O -1.3362 1.5924 1.8233
H -1.2343 3.4083 0.0951
C 0.0147 0.1980 0.4985
N 0.1818 -0.7347 1.6249

CC(=O)[C@]12CCC[C@H]3NCCC[C@]31OCC2, C13H21NO2:

Rotational constants (GHz): 0.840, 0.542, 0.455

37
CC(=O)[C@]12CCC[C@H]3NCCC[C@]31OCC2 C13H21NO2
C -0.8843 -2.9366 -0.3308
C 2.2372 -0.2070 1.1719
H 2.4670 -1.9680 -0.0610
C -0.3721 -0.0765 -0.0915
H -0.6544 3.1697 0.4603
H -2.4808 -2.5538 1.0687
H -2.8489 1.3368 -0.0168
C -1.1979 -0.8169 0.9782
H -2.0664 2.3056 -1.2671
H 2.9779 0.2890 0.5473
H -1.2901 1.9968 1.6056
C -1.8870 1.5931 -0.4651
H 0.3416 1.2448 -2.5317
C 1.2134 1.9079 -0.6530
C 1.6581 -1.4092 0.4095
C 0.6382 -1.0518 -0.6854
H -0.2983 -3.4375 0.4419
H 1.7294 1.7337 1.9659
N 0.0366 -2.2612 -1.2465
C -0.8925 2.1159 0.5990
H 2.7714 -0.5744 2.0492
H -2.5976 -1.6373 -0.4313
O -1.2982 0.4276 -1.0578
H -0.0798 2.8717 -2.0548
H -0.4796 -1.9929 -2.0756
C 0.3319 1.1974 0.4073
C 1.2062 0.8510 1.6036
C 0.7322 2.1434 -2.0663
H -1.9295 -0.1429 1.4248
H -1.3894 -3.7210 -0.8934
H 0.5787 0.4833 2.4162
H 1.1905 -2.0941 1.1159
O 2.2744 2.3897 -0.3134
H 1.1659 -0.5572 -1.5045
H 1.5619 2.5567 -2.6321
C -1.9013 -2.0053 0.3238
H -0.5643 -1.1708 1.7891